## Conformers, computed (gas phase, atoms numbered as in the SMILES, hydrogens last, machine-learned potential, ±0.004 eV)

### C[Si](C)(C)C(=O)c1cnn[nH]1

conformer: shape | ΔE (eV)
1: C1-Si2-C5-O6 120°; Si2-C5-C7-C8 0° | 0.000
2: C1-Si2-C5-O6 60°; Si2-C5-C7-C8 179° | 0.146

### CS(=O)(=O)[C@@H]1NC[C@@H](Cl)[C@@]1(/N=N/c1cc(NO)[nH]n1)C(F)(F)F

1: C1-S2-C5-N6 -163°; C8-C10-N11-N12 10°; N11-N12-C13-C14 -6°; C14-C15-N16-O17 163°; C15-N16-O17-H34 127° | 0.000
2: C1-S2-C5-N6 -139°; C8-C10-N11-N12 -142°; N11-N12-C13-C14 6°; C14-C15-N16-O17 163°; C15-N16-O17-H34 128°; hydrogen bond N6-H···O3 2.18 Å | 0.009
3: C1-S2-C5-N6 -67°; C8-C10-N11-N12 -25°; N11-N12-C13-C14 5°; C14-C15-N16-O17 -161°; C15-N16-O17-H34 -129° | 0.041
4: C1-S2-C5-N6 -161°; C8-C10-N11-N12 14°; N11-N12-C13-C14 -164°; C14-C15-N16-O17 -17°; C15-N16-O17-H34 -115° | 0.089
5: C1-S2-C5-N6 -162°; C8-C10-N11-N12 14°; N11-N12-C13-C14 -167°; C14-C15-N16-O17 8°; C15-N16-O17-H34 116° | 0.095

### CS(=O)(=O)[C@@H]1NC[C@@H](Cl)[C@]1(/N=N/c1cc(NO)[nH]n1)C(F)(F)F

1: C1-S2-C5-N6 -55°; C8-C10-N11-N12 39°; N11-N12-C13-C14 3°; C14-C15-N16-O17 164°; C15-N16-O17-H34 128° | 0.000
2: C1-S2-C5-N6 -56°; C8-C10-N11-N12 41°; N11-N12-C13-C14 6°; C14-C15-N16-O17 -159°; C15-N16-O17-H34 -129° | 0.001
3: C1-S2-C5-N6 -174°; C8-C10-N11-N12 122°; N11-N12-C13-C14 2°; C14-C15-N16-O17 -165°; C15-N16-O17-H34 -127° | 0.117
4: C1-S2-C5-N6 -56°; C8-C10-N11-N12 109°; N11-N12-C13-C14 -3°; C14-C15-N16-O17 161°; C15-N16-O17-H34 129° | 0.141
5: C1-S2-C5-N6 -57°; C8-C10-N11-N12 32°; N11-N12-C13-C14 155°; C14-C15-N16-O17 162°; C15-N16-O17-H34 128° | 0.175